Computed enthalpies of isomers (isolated molecules, 298.15 K)

C16H25N3 (±1.2 kJ/mol):

isomer: enthalpy above the lowest of these (kJ/mol)
- C[C@@H](c1cccnc1)[C@H]1C[C@@H]2CCCC[C@]2(CN)N1: 0
- C[C@@H](c1cccnc1)[C@@H]1C[C@H]2CCCC[C@@]2(CN)N1: 3
- C[C@@H](c1cccnc1)[C@@H]1C[C@@H]2CCCC[C@@]2(CN)N1: 12
- C[C@@H](c1cccnc1)[C@H]1C[C@@H]2CCCC[C@@]2(CN)N1: 13

C14H13BrO (±3 kJ/mol):

- Br[C@@H](Cc1ccccc1)Oc1ccccc1: 0
- BrCOc1cccc(Cc2ccccc2)c1: 11
- Brc1cccc(OCCc2ccccc2)c1: 14

C11H21N (±0.9 kJ/mol):

- NC[C@H]1CC[C@H](C2CCC2)CC1: 0
- NC[C@H]1CC[C@@H](C2CCC2)CC1: 7